## Geometry and vibrations, computed (isolated molecules, Å, at the energy minimum)

### CC(=O)OC=[N+]=[N-], C3H4N2O2

11
C3H4N2O2
C 1.869 -0.428 0.454
C 0.681 0.443 0.191
O 0.648 1.642 0.234
O -0.403 -0.316 -0.115
C -1.561 0.399 -0.375
N -2.590 -0.316 -0.667
N -3.505 -0.955 -0.927
H 2.720 0.198 0.695
H 1.653 -1.105 1.277
H 2.083 -1.031 -0.426
H -1.595 1.469 -0.342

Frequencies (harmonic, cm-1): 26, 40, 147, 180, 261, 293, 391, 495, 578, 597, 643, 952, 1001, 1070, 1113, 1192, 1280, 1406, 1423, 1481, 1488, 1812, 2112, 3069, 3145, 3186, 3311
Zero-point energy: 196 kJ/mol
Entropy at 298.15 K (vibrations below 60 cm^-1 counted as 60): 367.1 J/(mol K)
Rotational constants (GHz): 8.998, 1.381, 1.207

### CC(=O)C/C=C/c1cccc(C)c1, C12H14O

27
C12H14O
C 0.811 -3.427 2.154
C 1.750 -2.287 2.443
O 1.958 -1.885 3.566
C 2.401 -1.623 1.239
C 1.471 -0.575 0.704
C 0.892 -0.637 -0.500
C -0.050 0.337 -1.064
C -0.326 0.295 -2.432
C -1.208 1.205 -3.002
C -1.828 2.163 -2.212
C -1.576 2.221 -0.840
C -2.233 3.266 0.018
C -0.693 1.303 -0.283
H 1.385 -4.278 1.786
H 0.276 -3.709 3.055
H 0.111 -3.144 1.368
H 2.608 -2.364 0.465
H 3.334 -1.175 1.577
H 1.265 0.255 1.370
H 1.147 -1.469 -1.151
H 0.156 -0.453 -3.048
H -1.415 1.163 -4.062
H -2.522 2.865 -2.656
H -1.600 4.150 0.102
H -2.413 2.892 1.024
H -3.185 3.581 -0.406
H -0.517 1.330 0.786

Frequencies (harmonic, cm-1): 12, 24, 36, 50, 89, 127, 137, 204, 227, 286, 290, 348, 385, 437, 441, 524, 530, 550, 600, 632, 703, 754, 777, 808, 862, 896, 900, 923, 954, 988, 991, 997, 1017, 1030, 1046, 1065, 1097, 1119, 1166, 1183, 1189, 1257, 1271, 1292, 1313, 1328, 1348, 1364, 1394, 1418, 1465, 1470, 1480, 1486, 1497, 1504, 1525, 1631, 1655, 1700, 1776, 3040, 3042, 3051, 3107, 3112, 3114, 3129, 3134, 3161, 3165, 3173, 3175, 3179, 3200
Zero-point energy: 594 kJ/mol
Entropy at 298.15 K (vibrations below 60 cm^-1 counted as 60): 489.4 J/(mol K)
Rotational constants (GHz): 1.661, 0.330, 0.296

### CS(=O)(=O)c1ncc(CO)cn1, C6H8N2O3S

20
C6H8N2O3S
C -0.879 -2.341 -2.458
S -1.824 -0.939 -1.962
O -3.028 -1.399 -1.340
O -1.879 -0.017 -3.053
C -0.813 -0.188 -0.680
N -1.327 0.931 -0.181
C -0.596 1.512 0.764
C 0.621 0.992 1.202
C 1.417 1.690 2.265
O 2.567 0.919 2.546
C 1.038 -0.186 0.602
N 0.316 -0.790 -0.353
H 0.081 -2.014 -2.844
H -1.477 -2.801 -3.242
H -0.757 -3.013 -1.616
H -0.997 2.426 1.187
H 0.796 1.810 3.157
H 1.690 2.688 1.910
H 3.086 1.376 3.208
H 1.966 -0.656 0.890

Frequencies (harmonic, cm-1): 26, 37, 71, 132, 196, 218, 220, 249, 268, 321, 335, 377, 400, 444, 512, 516, 554, 646, 665, 782, 797, 848, 934, 977, 978, 1002, 1056, 1057, 1098, 1167, 1196, 1212, 1252, 1270, 1272, 1300, 1356, 1384, 1412, 1441, 1454, 1458, 1472, 1519, 1603, 1634, 3009, 3044, 3071, 3161, 3175, 3196, 3220, 3867
Zero-point energy: 388 kJ/mol
Entropy at 298.15 K (vibrations below 60 cm^-1 counted as 60): 450.2 J/(mol K)
Rotational constants (GHz): 2.380, 0.428, 0.393

### Cc1ccc(CC(=O)/C=C\[Si](C)(C)C)cc1, C14H20OSi

36
C14H20OSi
C 5.017 -0.248 2.191
C 3.655 -0.782 1.850
C 2.716 -1.057 2.840
C 1.449 -1.534 2.514
C 1.092 -1.753 1.188
C -0.282 -2.249 0.809
C -1.015 -1.185 0.018
O -1.266 -1.332 -1.163
C -1.377 0.053 0.750
C -1.965 1.105 0.157
Si -2.453 1.373 -1.648
C -3.132 3.120 -1.663
C -0.977 1.327 -2.787
C -3.818 0.222 -2.186
C 2.030 -1.477 0.191
C 3.291 -1.002 0.519
H 5.110 0.796 1.892
H 5.797 -0.808 1.675
H 5.206 -0.309 3.261
H 2.976 -0.899 3.879
H 0.736 -1.744 3.302
H -0.222 -3.142 0.189
H -0.851 -2.482 1.711
H -1.135 0.071 1.807
H -2.180 1.941 0.821
H -3.456 3.404 -2.665
H -2.377 3.841 -1.342
H -3.991 3.218 -0.997
H -1.279 1.645 -3.788
H -0.202 2.013 -2.443
H -0.552 0.328 -2.857
H -3.488 -0.814 -2.195
H -4.681 0.308 -1.524
H -4.148 0.489 -3.193
H 1.766 -1.638 -0.847
H 4.006 -0.800 -0.268

Frequencies (harmonic, cm-1): 10, 19, 22, 30, 63, 96, 100, 126, 128, 135, 158, 173, 188, 216, 219, 224, 264, 289, 337, 361, 372, 413, 442, 482, 510, 587, 610, 649, 670, 673, 685, 699, 709, 724, 736, 773, 785, 804, 832, 854, 858, 868, 874, 875, 889, 955, 962, 988, 1010, 1018, 1041, 1066, 1114, 1136, 1197, 1204, 1219, 1242, 1244, 1282, 1283, 1292, 1299, 1328, 1350, 1405, 1418, 1444, 1455, 1462, 1466, 1466, 1475, 1475, 1484, 1495, 1503, 1554, 1621, 1624, 1664, 1740, 3022, 3030, 3030, 3040, 3052, 3103, 3103, 3104, 3104, 3106, 3108, 3117, 3128, 3143, 3144, 3148, 3166, 3167, 3182, 3184
Zero-point energy: 788 kJ/mol
Entropy at 298.15 K (vibrations below 60 cm^-1 counted as 60): 597.8 J/(mol K)
Rotational constants (GHz): 0.969, 0.208, 0.197

### O=NOCCC(F)(F)F, C3H4F3NO2

13
C3H4F3NO2
O -2.451 -2.749 -0.551
N -1.608 -2.155 -0.001
O -0.714 -1.554 -0.941
C 0.267 -0.797 -0.230
C -0.169 0.655 -0.154
C 0.873 1.522 0.496
F 1.151 1.113 1.741
F 2.025 1.508 -0.188
F 0.472 2.793 0.574
H 1.194 -0.904 -0.787
H 0.396 -1.223 0.764
H -1.085 0.745 0.427
H -0.352 1.046 -1.153

Frequencies (harmonic, cm-1): 40, 49, 100, 143, 190, 311, 353, 386, 406, 545, 561, 587, 684, 782, 830, 866, 1031, 1074, 1094, 1198, 1206, 1286, 1294, 1350, 1376, 1441, 1488, 1508, 1718, 3078, 3086, 3133, 3152
Zero-point energy: 217 kJ/mol
Entropy at 298.15 K (vibrations below 60 cm^-1 counted as 60): 397.8 J/(mol K)
Rotational constants (GHz): 4.237, 0.662, 0.650

### CC(=O)NCC(=O)SCCO, C6H11NO3S

22
C6H11NO3S
C -3.052 3.014 0.331
C -1.720 2.581 0.888
O -1.056 3.286 1.629
N -1.297 1.346 0.519
C -0.045 0.836 1.001
C 0.222 -0.511 0.368
O -0.573 -1.069 -0.352
S 1.796 -1.188 0.801
C 1.699 -2.748 -0.108
C 2.049 -2.580 -1.576
O 3.374 -2.127 -1.763
H -3.753 3.121 1.156
H -3.457 2.314 -0.395
H -2.931 3.990 -0.132
H -1.837 0.753 -0.086
H -0.049 0.718 2.087
H 0.774 1.520 0.769
H 0.693 -3.143 0.015
H 2.415 -3.408 0.379
H 1.991 -3.553 -2.062
H 1.326 -1.917 -2.054
H 3.431 -1.234 -1.413

Frequencies (harmonic, cm-1): 17, 33, 41, 57, 80, 95, 139, 161, 188, 255, 273, 330, 358, 445, 456, 468, 515, 521, 629, 638, 684, 783, 838, 948, 982, 985, 1011, 1028, 1061, 1062, 1098, 1183, 1191, 1235, 1243, 1263, 1319, 1376, 1390, 1410, 1418, 1441, 1481, 1488, 1499, 1515, 1546, 1734, 1748, 3041, 3047, 3060, 3075, 3076, 3107, 3142, 3144, 3152, 3637, 3820
Zero-point energy: 460 kJ/mol
Entropy at 298.15 K (vibrations below 60 cm^-1 counted as 60): 491.6 J/(mol K)
Rotational constants (GHz): 2.494, 0.350, 0.337